# Calculated reaction thermochemistry (isolated molecules, 298.15 K, ±3 kJ/mol)

reaction: type | reaction enthalpy (kJ/mol)
CC(=O)CNCC#N + chlorine, ClCl ⇌ CC(=O)CNC(Cl)C#N + hydrogen chloride, Cl: chlorination of a saturated carbon | -121
CC(=O)CNCC(C)=O + water, O ⇌ CC(=O)CNCC(C)(O)O: hydration of the carbonyl group | -42
CC(=O)CNCC(F)(F)F + methane, C ⇌ acetone, CC(C)=O + CNCC(F)(F)F: exchange of groups with methane | 17
CC(=O)CNCC(N)=O + hydrogen, [H][H] ⇌ CC(O)CNCC(N)=O: hydrogenation of the C=O bond | -59
CC(=O)CNCF + methylamine, CN ⇌ CN=C(C)CNCF + water, O: imine formation with methylamine | 4
CC(=O)CNCN(C)C + hydrogen cyanide, C#N ⇌ CN(C)CNCC(C)(O)C#N: addition of hydrogen cyanide to the carbonyl group | -71
CC(=O)CNCNC(C)=O + water, O ⇌ CC(=O)CNCN + acetic acid, CC(=O)O: hydrolysis of the C(=O)-N bond | 32
CC(=O)CNCO ⇌ CC(=O)CNC=O + hydrogen, [H][H]: loss of hydrogen from the alcohol | 2